Calculated conformers (isolated molecules, atoms numbered as in the SMILES, hydrogens last, from a machine-learned potential, ±0.004 eV)

O=C(c1cccnc1)c1cncnn1:

| conformer | shape | ΔE (eV) |
| --- | --- | --- |
| 1 | O1-C2-C3-C4 -18°; O1-C2-C9-C10 -23° | 0.000 |
| 2 | O1-C2-C3-C4 -157°; O1-C2-C9-C10 19° | 0.002 |

CC(C)(CNO)COC(=O)n1ncnc1C(F)(F)C(C)(C)F:

| conformer | shape | ΔE (eV) |
| --- | --- | --- |
| 1 | C1-C2-C4-N5 -58°; C2-C4-N5-O6 -90°; C4-N5-O6-H32 126°; C1-C2-C7-O8 50°; C2-C7-O8-C9 174°; hydrogen bond O6-H···N12 2.03 Å | 0.000 |
| 2 | C1-C2-C4-N5 -71°; C2-C4-N5-O6 -176°; C4-N5-O6-H32 -125°; C1-C2-C7-O8 172°; C2-C7-O8-C9 172° | 0.115 |
| 3 | C1-C2-C4-N5 -57°; C2-C4-N5-O6 93°; C4-N5-O6-H32 -126°; C1-C2-C7-O8 -55°; C2-C7-O8-C9 -114° | 0.140 |
| 4 | C1-C2-C4-N5 -71°; C2-C4-N5-O6 171°; C4-N5-O6-H32 -126°; C1-C2-C7-O8 168°; C2-C7-O8-C9 104° | 0.142 |
| 5 | C1-C2-C4-N5 51°; C2-C4-N5-O6 88°; C4-N5-O6-H32 -138°; C1-C2-C7-O8 179°; C2-C7-O8-C9 -105° | 0.167 |

O=S(=O)(N[C@H]1CNC[C@H]2CCN[C@H]3CCC[C@]231)C1CCC1:

| conformer | shape | ΔE (eV) |
| --- | --- | --- |
| 1 | O1-S2-N4-C5 0°; S2-N4-C5-C6 111°; O1-S2-C18-C19 -179°; N4 on C5 axial; C10 on C9 axial; C16 on C17 axial; C13 on C17 equatorial; C8 on C9 equatorial; C14 on C13 equatorial; C16 on C17 equatorial; C5 on C17 axial | 0.000 |
| 2 | O1-S2-N4-C5 148°; S2-N4-C5-C6 101°; O1-S2-C18-C19 -57°; hydrogen bond N4-H···N12 1.86 Å | 0.031 |
| 3 | O1-S2-N4-C5 -6°; S2-N4-C5-C6 106°; O1-S2-C18-C19 -169°; hydrogen bond N4-H···N12 1.85 Å | 0.061 |
| 4 | O1-S2-N4-C5 -37°; S2-N4-C5-C6 79°; O1-S2-C18-C19 -62°; hydrogen bond N4-H···N12 1.88 Å | 0.063 |
| 5 | O1-S2-N4-C5 121°; S2-N4-C5-C6 101°; O1-S2-C18-C19 62°; hydrogen bond N4-H···N12 1.85 Å | 0.065 |

O=S(=O)(N[C@H]1CNC[C@H]2CCN[C@H]3CCC[C@@]231)C1CCC1:

| conformer | shape | ΔE (eV) |
| --- | --- | --- |
| 1 | O1-S2-N4-C5 159°; S2-N4-C5-C6 115°; O1-S2-C18-C19 -57°; N4 on C5 equatorial; C10 on C9 equatorial; C16 on C17 axial; C13 on C17 equatorial; C8 on C9 equatorial; C14 on C13 equatorial; C16 on C17 axial; C5 on C17 equatorial | 0.000 |
| 2 | O1-S2-N4-C5 -154°; S2-N4-C5-C6 77°; O1-S2-C18-C19 69° | 0.109 |
| 3 | O1-S2-N4-C5 -26°; S2-N4-C5-C6 86°; O1-S2-C18-C19 -62° | 0.111 |
| 4 | O1-S2-N4-C5 -27°; S2-N4-C5-C6 82°; O1-S2-C18-C19 -173° | 0.153 |
| 5 | O1-S2-N4-C5 180°; S2-N4-C5-C6 107°; O1-S2-C18-C19 43° | 0.158 |